Computed isomers of C4H8FNO (isolated molecules, 298.15 K, ±0.7 kJ/mol)

{"isomer": "CO/C=N\\CCF", "enthalpy_above_the_lowest_of_these_kj_per_mol": 18}
{"isomer": "CO/C=N/CCF", "enthalpy_above_the_lowest_of_these_kj_per_mol": 0}